Conformers (calculated, gas phase, atoms numbered as in the SMILES, hydrogens last, from a machine-learned potential, ±0.1 kcal/mol):

**CCCOCC#N**

| conformer | shape | relative energy (kcal/mol) |
| --- | --- | --- |
| 1 | C1-C2-C3-O4 -66°; C2-C3-O4-C5 178°; C3-O4-C5-C6 -68° | 0.00 |
| 2 | C1-C2-C3-O4 -61°; C2-C3-O4-C5 179°; C3-O4-C5-C6 68° | 0.02 |
| 3 | C1-C2-C3-O4 179°; C2-C3-O4-C5 180°; C3-O4-C5-C6 -67° | 0.12 |
| 4 | C1-C2-C3-O4 64°; C2-C3-O4-C5 -180°; C3-O4-C5-C6 -179° | 1.36 |
| 5 | C1-C2-C3-O4 -180°; C2-C3-O4-C5 180°; C3-O4-C5-C6 180° | 1.54 |

**CCCOCC(=O)OC**

| conformer | shape | relative energy (kcal/mol) |
| --- | --- | --- |
| 1 | C1-C2-C3-O4 -64°; C2-C3-O4-C5 179°; C3-O4-C5-C6 -76°; O4-C5-C6-O7 1°; C5-C6-O8-C9 180° | 0.00 |
| 2 | C1-C2-C3-O4 62°; C2-C3-O4-C5 -177°; C3-O4-C5-C6 -74°; O4-C5-C6-O7 -3°; C5-C6-O8-C9 179° | 0.12 |
| 3 | C1-C2-C3-O4 179°; C2-C3-O4-C5 -179°; C3-O4-C5-C6 -76°; O4-C5-C6-O7 0°; C5-C6-O8-C9 179° | 0.22 |
| 4 | C1-C2-C3-O4 -63°; C2-C3-O4-C5 179°; C3-O4-C5-C6 74°; O4-C5-C6-O7 -167°; C5-C6-O8-C9 178° | 0.90 |
| 5 | C1-C2-C3-O4 59°; C2-C3-O4-C5 80°; C3-O4-C5-C6 77°; O4-C5-C6-O7 -4°; C5-C6-O8-C9 -180° | 1.39 |